# Computed reaction thermochemistry (isolated molecules, 298.15 K, ±1.8 kJ/mol)

reaction: type, heat of reaction (kJ/mol)
ClCC1CN1 + O (water) = OCC1CN1 + Cl (hydrogen chloride): exchange of chlorine for hydroxyl, 17
ClCC1CN1 = C=C1CN1 + Cl (hydrogen chloride): loss of hydrogen chloride, 95
ClCC1CN1 + ClCl (chlorine) = ClC(Cl)C1CN1 + Cl (hydrogen chloride): chlorination of a saturated carbon, -113
ClCC1CN1 + C (methane) = CC1CN1 + CCl (chloromethane): exchange of groups with methane, 17
ClCC1CN1 + ClCl (chlorine) = ClCC1NC1Cl + Cl (hydrogen chloride): chlorination of a saturated carbon, -120